Computed conformers (gas phase, atoms numbered as in the SMILES, hydrogens last, from a machine-learned potential, ±0.004 eV)

CC[C@@H]1N[C@H]1Cc1ccccc1:

conformer: shape | relative energy (eV)
1: C1-C2-C3-N4 156°; N4-C5-C6-C7 41°; C5-C6-C7-C8 90° | 0.000
2: C1-C2-C3-N4 160°; N4-C5-C6-C7 156°; C5-C6-C7-C8 90° | 0.005
3: C1-C2-C3-N4 158°; N4-C5-C6-C7 162°; C5-C6-C7-C8 -86° | 0.016
4: C1-C2-C3-N4 -77°; N4-C5-C6-C7 163°; C5-C6-C7-C8 -90° | 0.022
5: C1-C2-C3-N4 -80°; N4-C5-C6-C7 160°; C5-C6-C7-C8 87° | 0.023

CC[C@@H]1N[C@@H]1N(C)C:

1: C1-C2-C3-N4 -77°; N4-C5-N6-C7 -160° | 0.000
2: C1-C2-C3-N4 169°; N4-C5-N6-C7 -166° | 0.020
3: C1-C2-C3-N4 -74°; N4-C5-N6-C7 81° | 0.031
4: C1-C2-C3-N4 3°; N4-C5-N6-C7 -164° | 0.101
5: C1-C2-C3-N4 8°; N4-C5-N6-C7 -160° | 0.145

CC[C@@H]1N[C@@H]1NC(C)=O:

1: C1-C2-C3-N4 157°; N4-C5-N6-C7 -166°; C5-N6-C7-C8 -180° | 0.000
2: C1-C2-C3-N4 -79°; N4-C5-N6-C7 -163°; C5-N6-C7-C8 179° | 0.021
3: C1-C2-C3-N4 -78°; N4-C5-N6-C7 -165°; C5-N6-C7-C8 -178° | 0.021
4: C1-C2-C3-N4 -77°; N4-C5-N6-C7 -152°; C5-N6-C7-C8 -5° | 0.097
5: C1-C2-C3-N4 160°; N4-C5-N6-C7 -169°; C5-N6-C7-C8 -6° | 0.107

CC[C@@H]1N[C@H]1NC(C)=O:

1: C1-C2-C3-N4 160°; N4-C5-N6-C7 163°; C5-N6-C7-C8 -178° | 0.000
2: C1-C2-C3-N4 -76°; N4-C5-N6-C7 169°; C5-N6-C7-C8 -179° | 0.022
3: C1-C2-C3-N4 54°; N4-C5-N6-C7 175°; C5-N6-C7-C8 -179° | 0.062
4: C1-C2-C3-N4 -77°; N4-C5-N6-C7 35°; C5-N6-C7-C8 -174°; hydrogen bond N4-H···O9 2.24 Å | 0.089
5: C1-C2-C3-N4 158°; N4-C5-N6-C7 138°; C5-N6-C7-C8 172° | 0.090

CC[C@@H]1N[C@@H]1[S@](C)=O:

1: C1-C2-C3-N4 157°; N4-C5-S6-C7 94°; hydrogen bond N4-H···O8 2.21 Å | 0.000
2: C1-C2-C3-N4 -79°; N4-C5-S6-C7 93°; hydrogen bond N4-H···O8 2.20 Å | 0.006
3: C1-C2-C3-N4 -81°; N4-C5-S6-C7 -155° | 0.089

CC[C@@H]1N[C@@H]1[SiH3]:

1: C1-C2-C3-N4 161° | 0.000
2: C1-C2-C3-N4 -79° | 0.008